Enthalpies of isomers (calculated, gas phase, 298.15 K)

**C15H16N6O2S (±1.4 kJ/mol)**

| isomer | relative enthalpy (kJ/mol) |
| --- | --- |
| ON[C@H]1CCC[C@H]2[C@H]1c1scnc1[C@@H]2Oc1cncc2nn[nH]c12 | 15 |
| ON[C@H]1CCC[C@H]2[C@@H]1c1scnc1[C@H]2Oc1cncc2nn[nH]c12 | 9 |
| ON[C@H]1CCC[C@H]2[C@@H]1c1scnc1[C@@H]2Oc1cncc2nn[nH]c12 | 8 |
| ON[C@H]1CCC[C@@H]2[C@H]1c1scnc1[C@H]2Oc1cncc2nn[nH]c12 | 0 |

**C14H19N3O3S (±1.3 kJ/mol)**

| isomer | relative enthalpy (kJ/mol) |
| --- | --- |
| NC(=O)c1ccc(S(=O)(=O)[C@H]2NC[C@@H]3CCC[C@H]3N2)cc1 | 8 |
| NC(=O)c1ccc(S(=O)(=O)[C@H]2NC[C@@H]3CCC[C@@H]3N2)cc1 | 7 |
| NC(=O)c1ccc(S(=O)(=O)[C@H]2NC[C@H]3CCC[C@@H]3N2)cc1 | 4 |
| NC(=O)c1ccc(S(=O)(=O)[C@H]2NC[C@H]3CCC[C@H]3N2)cc1 | 0 |

**C14H16N2 (±3 kJ/mol)**

| isomer | relative enthalpy (kJ/mol) |
| --- | --- |
| CC(C)c1ccc(Cc2ccccc2)nn1 | 116 |
| CC(C)(C)c1ccc(-c2ccccc2)nn1 | 106 |
| CC(C)c1nccc(Cc2ccccc2)n1 | 17 |
| CC(C)c1cc(Cc2ccccc2)ncn1 | 17 |
| Cc1ccc(N)c(CCc2ccccc2)n1 | 1 |
| CC(C)(C)c1ccnc(-c2ccccc2)n1 | 0 |

**C8H10F3NO (±1 kJ/mol)**

| isomer | relative enthalpy (kJ/mol) |
| --- | --- |
| O=C(CC1CCC1)/N=C\C(F)(F)F | 7 |
| O=C(CC1CCC1)/N=C/C(F)(F)F | 0 |

**C6H8O4 (±0.8 kJ/mol)**

| isomer | relative enthalpy (kJ/mol) |
| --- | --- |
| CO/C(O)=C\C(=O)CC=O | 58 |
| CO/C(O)=C/C(=O)CC=O | 0 |

**C8H9F4N7O2 (±1.3 kJ/mol)**

| isomer | relative enthalpy (kJ/mol) |
| --- | --- |
| O=C(O)n1nnc(C(F)(F)/N=N/[C@H]2CCN[C@H]2C(F)F)n1 | 4 |
| O=C(O)n1nnc(C(F)(F)/N=N/[C@H]2CCN[C@@H]2C(F)F)n1 | 0 |

**C10H11NO3 (±1 kJ/mol)**

| isomer | relative enthalpy (kJ/mol) |
| --- | --- |
| O=[N+]([O-])c1ccc([C@H]2CC[C@H]2O)cc1 | 5 |
| O=[N+]([O-])c1ccc([C@H]2CC[C@@H]2O)cc1 | 0 |

**C10H12O2S (±2 kJ/mol)**

| isomer | relative enthalpy (kJ/mol) |
| --- | --- |
| CC#C[C@@H]1C=C[C@H](S(C)(=O)=O)C=C1 | 284 |
| C=CCCC(=S)OCc1ccco1 | 193 |
| COc1ccc(/C=C\OCS)cc1 | 164 |
| O=C(CCc1ccccc1)OCS | 0 |